Acidities of N#CC1CCC(S)CS1, computed (gas phase, 298.15 K, ±0.02 eV):

| ion formed | atom | deprotonation enthalpy (eV) |
| --- | --- | --- |
| N#CC1CCC([S-])CS1 | S | 14.750 |
| N#C[C-]1CCC(S)CS1 | C | 15.447 |